## Reaction enthalpies from bond strengths, computed (isolated molecules, 298.15 K, bond dissociation enthalpies in kcal/mol, machine-learned potential, ±0.5 kcal/mol)

CSCOC(=O)NCOC(C)=O + hydrogen ([H][H]) → methanethiol (CS) + COC(=O)NCOC(C)=O
Broken: S-C in CSCOC(=O)NCOC(C)=O 71.6, H-H in hydrogen ([H][H]) 104.1
Formed: S-H in methanethiol (CS) 86.1, C-H in COC(=O)NCOC(C)=O 99.5
ΔH = 175.7 - 185.6 = -9.9 kcal/mol

O=C(O)CC=NC(=O)CCl + methane (C) → CC(=O)CC=NC(=O)CCl + water (O)
Broken: C-O in O=C(O)CC=NC(=O)CCl 109.7, C-H in methane (C) 104.7
Formed: C-C in CC(=O)CC=NC(=O)CCl 85.7, O-H in water (O) 118.6
ΔH = 214.4 - 204.3 = 10.1 kcal/mol

CC(N)(O)Br + hydrogen fluoride (F) → fluoromethane (CF) + NC(O)Br
Broken: C-C in CC(N)(O)Br 86.3, F-H in hydrogen fluoride (F) 136.3
Formed: C-F in fluoromethane (CF) 110.3, C-H in NC(O)Br 93.0
ΔH = 222.6 - 203.3 = 19.3 kcal/mol

NCNC(=O)CC(=O)OO + chlorine (ClCl) → NC(Cl)NC(=O)CC(=O)OO + hydrogen chloride (Cl)
Broken: C-H in NCNC(=O)CC(=O)OO 93.3, Cl-Cl in chlorine (ClCl) 57.8
Formed: C-Cl in NC(Cl)NC(=O)CC(=O)OO 79.1, H-Cl in hydrogen chloride (Cl) 103.0
ΔH = 151.1 - 182.1 = -31.0 kcal/mol